Conformers (computed, gas phase, atoms numbered as in the SMILES, hydrogens last, ±0.4 kJ/mol):

C=C[C@@]1(COC2CCCCC2)CCCCC[C@@H]1NC:

conformer: shape | relative energy (kJ/mol)
1: C1-C2-C3-C4 128°; C2-C3-C4-O5 175°; C3-C4-O5-C6 169°; C4-O5-C6-C7 -81°; C16-C17-N18-C19 75°; O5 on C6 axial | 0.00
2: C1-C2-C3-C4 -3°; C2-C3-C4-O5 -69°; C3-C4-O5-C6 -176°; C4-O5-C6-C7 -77°; C16-C17-N18-C19 64°; O5 on C6 equatorial; hydrogen bond N18-H···O5 2.10 Å | 5.71
3: C1-C2-C3-C4 98°; C2-C3-C4-O5 53°; C3-C4-O5-C6 179°; C4-O5-C6-C7 163°; C16-C17-N18-C19 66°; O5 on C6 axial | 12.43
4: C1-C2-C3-C4 123°; C2-C3-C4-O5 85°; C3-C4-O5-C6 -78°; C4-O5-C6-C7 -53°; C16-C17-N18-C19 77°; O5 on C6 axial | 18.54
5: C1-C2-C3-C4 120°; C2-C3-C4-O5 51°; C3-C4-O5-C6 -173°; C4-O5-C6-C7 71°; C16-C17-N18-C19 67°; O5 on C6 equatorial | 25.83

COc1ccc(C[C@@H](O)[C@H](O)C2CC2)cc1:

1: C1-O2-C3-C4 2°; C5-C6-C7-C8 106°; C6-C7-C8-O9 172°; C7-C8-O9-H25 78°; C7-C8-C10-O11 -67°; hydrogen bond O9-H···O11 2.20 Å | 0.00
2: C1-O2-C3-C4 0°; C5-C6-C7-C8 -96°; C6-C7-C8-O9 59°; C7-C8-O9-H25 -57°; C7-C8-C10-O11 -176°; hydrogen bond O11-H···O9 2.13 Å | 0.34
3: C1-O2-C3-C4 0°; C5-C6-C7-C8 130°; C6-C7-C8-O9 166°; C7-C8-O9-H25 168°; C7-C8-C10-O11 -170°; hydrogen bond O9-H···O11 2.08 Å | 6.39
4: C1-O2-C3-C4 1°; C5-C6-C7-C8 60°; C6-C7-C8-O9 -70°; C7-C8-O9-H25 166°; C7-C8-C10-O11 -171°; hydrogen bond O9-H···O11 2.11 Å | 6.99
5: C1-O2-C3-C4 -180°; C5-C6-C7-C8 79°; C6-C7-C8-O9 65°; C7-C8-O9-H25 -54°; C7-C8-C10-O11 70° | 8.11

C=C[C@@H](CC)S/C=C/C#CC:

1: C1-C2-C3-C4 126°; C2-C3-C4-C5 -66°; C2-C3-S6-C7 62°; C3-S6-C7-C8 152° | 0.00
2: C1-C2-C3-C4 124°; C2-C3-C4-C5 -66°; C2-C3-S6-C7 62°; C3-S6-C7-C8 -155° | 1.47
3: C1-C2-C3-C4 125°; C2-C3-C4-C5 -172°; C2-C3-S6-C7 63°; C3-S6-C7-C8 153° | 1.72
4: C1-C2-C3-C4 123°; C2-C3-C4-C5 61°; C2-C3-S6-C7 66°; C3-S6-C7-C8 150° | 4.54
5: C1-C2-C3-C4 -16°; C2-C3-C4-C5 -68°; C2-C3-S6-C7 -65°; C3-S6-C7-C8 -147° | 4.71